# Heats of reaction, computed (isolated molecules, 298.15 K, ±3 kJ/mol)

| reaction | heat of reaction (kJ/mol) |
| --- | --- |
| acetylene, C#C + Cc1cnc(C(N)=O)nc1 = C#Cc1cnc(C(N)=O)nc1 + methane, C | -27 |
| C#Cc1cnc(C)nc1 + formamide, NC=O = C#Cc1cnc(C(N)=O)nc1 + methane, C | -17 |
| CSCNCCl + formic acid, O=CO = CSCN(C=O)CCl + water, O | -22 |
| CSCN(C=O)CO + hydrogen chloride, Cl = CSCN(C=O)CCl + water, O | -6 |